## Electron affinities of radicals, calculated (isolated molecules, 298.15 K, from a machine-learned potential, ±2 kJ/mol)

| radical | anion | electron affinity (kJ/mol) |
| --- | --- | --- |
| N#CN1CC[C](C(N)=O)CC1=O | N#CN1CC[C-](C(N)=O)CC1=O | 215 |
| N#CN1CCC(C([NH])=O)CC1=O | N#CN1CCC(C([NH-])=O)CC1=O | 354 |
| N#CN1CCC(C(N)=O)[CH]C1=O | N#CN1CCC(C(N)=O)[CH-]C1=O | 264 |
| N#CN1CCC(C2CC2)[CH]C1=O | N#CN1CCC(C2CC2)[CH-]C1=O | 219 |
| N#CN1CC[C](C=O)CC1=O | N#CN1CC[C-](C=O)CC1=O | 245 |
| N#CN1CCC(C=O)[CH]C1=O | N#CN1CCC(C=O)[CH-]C1=O | 260 |
| N#CN1CCC(C[NH])CC1=O | N#CN1CCC(C[NH-])CC1=O | 159 |
| N#CN1CCC(CN)[CH]C1=O | N#CN1CCC(CN)[CH-]C1=O | 229 |
| N#CN1CCC(Cc2ccccc2)[CH]C1=O | N#CN1CCC(Cc2ccccc2)[CH-]C1=O | 229 |
| N#CN1CCC(F)[CH]C1=O | N#CN1CCC(F)[CH-]C1=O | 277 |
| N#CN1CCC([S])CC1=O | N#CN1CCC([S-])CC1=O | 286 |
| N#CN1CCC(S)[CH]C1=O | N#CN1CCC(S)[CH-]C1=O | 251 |
| N#CN1CCC([N+](=O)[O-])[CH]C1=O | N#CN1CCC([N+](=O)[O-])[CH-]C1=O | 300 |
| N#CN1CCC[CH]C1=O | N#CN1CCC[CH-]C1=O | 210 |
| [NH]C(=O)C1CCN(C(N)=O)C(=O)C1 | [NH-]C(=O)C1CCN(C(N)=O)C(=O)C1 | 328 |
| NC(=O)[C]1CCN(C(N)=O)C(=O)C1 | NC(=O)[C-]1CCN(C(N)=O)C(=O)C1 | 175 |
| [NH]C(=O)N1CCC(C(N)=O)CC1=O | [NH-]C(=O)N1CCC(C(N)=O)CC1=O | 315 |
| NC(=O)C1[CH]C(=O)N(C(N)=O)CC1 | NC(=O)C1[CH-]C(=O)N(C(N)=O)CC1 | 253 |
| [NH]C(=O)C1CCN(C2CC2)C(=O)C1 | [NH-]C(=O)C1CCN(C2CC2)C(=O)C1 | 309 |
| NC(=O)[C]1CCN(C2CC2)C(=O)C1 | NC(=O)[C-]1CCN(C2CC2)C(=O)C1 | 164 |
| NC(=O)C1[CH]C(=O)N(C2CC2)CC1 | NC(=O)C1[CH-]C(=O)N(C2CC2)CC1 | 190 |